Computed enthalpies of homolysis (isolated molecules, 298.15 K, ±0.5 kcal/mol)

**C=CCC(C=CC(C)(C)C)OC=C**

{"bond": "C-H", "radicals_formed": "[CH]=COC(C=CC(C)(C)C)CC=C + hydrogen atom, [H]", "enthalpy_of_homolysis_kcal_per_mol": 114.0}
{"bond": "C-H", "radicals_formed": "[CH]=CCC(C=CC(C)(C)C)OC=C + hydrogen atom, [H]", "enthalpy_of_homolysis_kcal_per_mol": 110.4}
{"bond": "C-H", "radicals_formed": "C=CCC([C]=CC(C)(C)C)OC=C + hydrogen atom, [H]", "enthalpy_of_homolysis_kcal_per_mol": 108.9}
{"bond": "C-H", "radicals_formed": "C=[C]OC(C=CC(C)(C)C)CC=C + hydrogen atom, [H]", "enthalpy_of_homolysis_kcal_per_mol": 107.7}
{"bond": "C-H", "radicals_formed": "C=[C]CC(C=CC(C)(C)C)OC=C + hydrogen atom, [H]", "enthalpy_of_homolysis_kcal_per_mol": 107.5}
{"bond": "C-H", "radicals_formed": "C=CCC(C=[C]C(C)(C)C)OC=C + hydrogen atom, [H]", "enthalpy_of_homolysis_kcal_per_mol": 107.2}
{"bond": "C-H", "radicals_formed": "[CH2]C(C)(C)C=CC(CC=C)OC=C + hydrogen atom, [H]", "enthalpy_of_homolysis_kcal_per_mol": 102.1}
{"bond": "C-C", "radicals_formed": "vinyl radical, [CH]=C + [CH2]C(C=CC(C)(C)C)OC=C", "enthalpy_of_homolysis_kcal_per_mol": 101.0}
{"bond": "C-O", "radicals_formed": "C=CCC([O])C=CC(C)(C)C + vinyl radical, [CH]=C", "enthalpy_of_homolysis_kcal_per_mol": 100.6}
{"bond": "C-C", "radicals_formed": "[CH]=CC(CC=C)OC=C + tert-butyl radical, C[C](C)C", "enthalpy_of_homolysis_kcal_per_mol": 98.2}
{"bond": "C-C", "radicals_formed": "C=CC[CH]OC=C + [CH]=CC(C)(C)C", "enthalpy_of_homolysis_kcal_per_mol": 97.9}
{"bond": "C-H", "radicals_formed": "C=C[CH]C(C=CC(C)(C)C)OC=C + hydrogen atom, [H]", "enthalpy_of_homolysis_kcal_per_mol": 87.1}
{"bond": "C-H", "radicals_formed": "C=CC[C](C=CC(C)(C)C)OC=C + hydrogen atom, [H]", "enthalpy_of_homolysis_kcal_per_mol": 84.0}
{"bond": "C-C", "radicals_formed": "C=CCC(C=C[C](C)C)OC=C + methyl radical, [CH3]", "enthalpy_of_homolysis_kcal_per_mol": 73.5}
{"bond": "C-C", "radicals_formed": "allyl radical, [CH2]C=C + C=CO[CH]C=CC(C)(C)C", "enthalpy_of_homolysis_kcal_per_mol": 59.5}
{"bond": "C-O", "radicals_formed": "C=CC[CH]C=CC(C)(C)C + C=C[O]", "enthalpy_of_homolysis_kcal_per_mol": 52.4}

**O=C(O)C1CCCC1S**

{"bond": "O-H", "radicals_formed": "[O]C(=O)C1CCCC1S + hydrogen atom, [H]", "enthalpy_of_homolysis_kcal_per_mol": 109.5}
{"bond": "C-O", "radicals_formed": "O=[C]C1CCCC1S + hydroxyl radical, [OH]", "enthalpy_of_homolysis_kcal_per_mol": 109.4}
{"bond": "C-H", "radicals_formed": "O=C(O)C1[CH]CCC1S + hydrogen atom, [H]", "enthalpy_of_homolysis_kcal_per_mol": 97.3}
{"bond": "C-H", "radicals_formed": "O=C(O)C1C[CH]CC1S + hydrogen atom, [H]", "enthalpy_of_homolysis_kcal_per_mol": 97.2}
{"bond": "C-H", "radicals_formed": "O=C(O)C1CC[CH]C1S + hydrogen atom, [H]", "enthalpy_of_homolysis_kcal_per_mol": 96.1}
{"bond": "C-H", "radicals_formed": "O=C(O)C1CCC[C]1S + hydrogen atom, [H]", "enthalpy_of_homolysis_kcal_per_mol": 90.4}
{"bond": "C-C", "radicals_formed": "O=[C]O + SC1[CH]CCC1", "enthalpy_of_homolysis_kcal_per_mol": 89.0}
{"bond": "S-H", "radicals_formed": "O=C(O)C1CCCC1[S] + hydrogen atom, [H]", "enthalpy_of_homolysis_kcal_per_mol": 87.5}
{"bond": "C-H", "radicals_formed": "O=C(O)[C]1CCCC1S + hydrogen atom, [H]", "enthalpy_of_homolysis_kcal_per_mol": 87.1}
{"bond": "C-S", "radicals_formed": "O=C(O)C1[CH]CCC1 + sulfanyl radical, [SH]", "enthalpy_of_homolysis_kcal_per_mol": 72.1}

**CC(C)=Cc1ccc(N)cc1**

{"bond": "C-C", "radicals_formed": "[CH]=C(C)C + Nc1cc[c]cc1", "enthalpy_of_homolysis_kcal_per_mol": 116.3}
{"bond": "C-H", "radicals_formed": "CC(C)=Cc1c[c]c(N)cc1 + hydrogen atom, [H]", "enthalpy_of_homolysis_kcal_per_mol": 113.0}
{"bond": "C-H", "radicals_formed": "CC(C)=Cc1[c]cc(N)cc1 + hydrogen atom, [H]", "enthalpy_of_homolysis_kcal_per_mol": 111.0}
{"bond": "C-N", "radicals_formed": "CC(C)=Cc1cc[c]cc1 + amino radical, [NH2]", "enthalpy_of_homolysis_kcal_per_mol": 104.0}
{"bond": "C-H", "radicals_formed": "CC(C)=[C]c1ccc(N)cc1 + hydrogen atom, [H]", "enthalpy_of_homolysis_kcal_per_mol": 102.4}
{"bond": "C-C", "radicals_formed": "methyl radical, [CH3] + C[C]=Cc1ccc(N)cc1", "enthalpy_of_homolysis_kcal_per_mol": 97.3}
{"bond": "N-H", "radicals_formed": "CC(C)=Cc1ccc([NH])cc1 + hydrogen atom, [H]", "enthalpy_of_homolysis_kcal_per_mol": 88.9}
{"bond": "C-H", "radicals_formed": "[CH2]C(C)=Cc1ccc(N)cc1 + hydrogen atom, [H]", "enthalpy_of_homolysis_kcal_per_mol": 84.0}

**O=Cc1ccc(OP(=O)(O)O)cc1**

{"bond": "O-P", "radicals_formed": "O=Cc1ccc(O[P](=O)O)cc1 + hydroxyl radical, [OH]", "enthalpy_of_homolysis_kcal_per_mol": 124.3}
{"bond": "O-H", "radicals_formed": "[O]P(=O)(O)Oc1ccc(C=O)cc1 + hydrogen atom, [H]", "enthalpy_of_homolysis_kcal_per_mol": 115.5}
{"bond": "C-H", "radicals_formed": "O=Cc1c[c]c(OP(=O)(O)O)cc1 + hydrogen atom, [H]", "enthalpy_of_homolysis_kcal_per_mol": 115.1}
{"bond": "C-H", "radicals_formed": "O=Cc1[c]cc(OP(=O)(O)O)cc1 + hydrogen atom, [H]", "enthalpy_of_homolysis_kcal_per_mol": 113.5}
{"bond": "C-O", "radicals_formed": "O=Cc1cc[c]cc1 + [O]P(=O)(O)O", "enthalpy_of_homolysis_kcal_per_mol": 106.7}
{"bond": "C-C", "radicals_formed": "formyl radical, [CH]=O + O=P(O)(O)Oc1cc[c]cc1", "enthalpy_of_homolysis_kcal_per_mol": 99.8}
{"bond": "O-P", "radicals_formed": "[O]c1ccc(C=O)cc1 + O=[P](O)O", "enthalpy_of_homolysis_kcal_per_mol": 91.8}
{"bond": "C-H", "radicals_formed": "O=[C]c1ccc(OP(=O)(O)O)cc1 + hydrogen atom, [H]", "enthalpy_of_homolysis_kcal_per_mol": 91.0}

**CCCCCCCc1ccccc1**

{"bond": "C-H", "radicals_formed": "CCCCCCCc1cc[c]cc1 + hydrogen atom, [H]", "enthalpy_of_homolysis_kcal_per_mol": 112.9}
{"bond": "C-H", "radicals_formed": "CCCCCCCc1c[c]ccc1 + hydrogen atom, [H]", "enthalpy_of_homolysis_kcal_per_mol": 112.4}
{"bond": "C-H", "radicals_formed": "CCCCCCCc1[c]cccc1 + hydrogen atom, [H]", "enthalpy_of_homolysis_kcal_per_mol": 112.4}
{"bond": "C-C", "radicals_formed": "[CH2]CCCCCC + phenyl radical, [c]1ccccc1", "enthalpy_of_homolysis_kcal_per_mol": 102.9}
{"bond": "C-H", "radicals_formed": "[CH2]CCCCCCc1ccccc1 + hydrogen atom, [H]", "enthalpy_of_homolysis_kcal_per_mol": 101.3}
{"bond": "C-H", "radicals_formed": "CCCCC[CH]Cc1ccccc1 + hydrogen atom, [H]", "enthalpy_of_homolysis_kcal_per_mol": 99.3}
{"bond": "C-H", "radicals_formed": "CCCC[CH]CCc1ccccc1 + hydrogen atom, [H]", "enthalpy_of_homolysis_kcal_per_mol": 99.0}
{"bond": "C-H", "radicals_formed": "CCC[CH]CCCc1ccccc1 + hydrogen atom, [H]", "enthalpy_of_homolysis_kcal_per_mol": 98.8}
{"bond": "C-H", "radicals_formed": "C[CH]CCCCCc1ccccc1 + hydrogen atom, [H]", "enthalpy_of_homolysis_kcal_per_mol": 98.8}
{"bond": "C-H", "radicals_formed": "CC[CH]CCCCc1ccccc1 + hydrogen atom, [H]", "enthalpy_of_homolysis_kcal_per_mol": 98.7}
{"bond": "C-C", "radicals_formed": "[CH2]CCCC + [CH2]Cc1ccccc1", "enthalpy_of_homolysis_kcal_per_mol": 89.5}
{"bond": "C-C", "radicals_formed": "methyl radical, [CH3] + [CH2]CCCCCc1ccccc1", "enthalpy_of_homolysis_kcal_per_mol": 89.3}
{"bond": "C-C", "radicals_formed": "[CH2]CCC + [CH2]CCc1ccccc1", "enthalpy_of_homolysis_kcal_per_mol": 88.9}
{"bond": "C-C", "radicals_formed": "[CH2]CC + [CH2]CCCc1ccccc1", "enthalpy_of_homolysis_kcal_per_mol": 88.6}
{"bond": "C-C", "radicals_formed": "ethyl radical, [CH2]C + [CH2]CCCCc1ccccc1", "enthalpy_of_homolysis_kcal_per_mol": 88.4}
{"bond": "C-H", "radicals_formed": "CCCCCC[CH]c1ccccc1 + hydrogen atom, [H]", "enthalpy_of_homolysis_kcal_per_mol": 88.2}
{"bond": "C-C", "radicals_formed": "[CH2]CCCCC + benzyl radical, [CH2]c1ccccc1", "enthalpy_of_homolysis_kcal_per_mol": 77.2}

**CC(=O)Nc1cc(C(C)C)no1**

{"bond": "C-H", "radicals_formed": "CC(=O)Nc1[c]c(C(C)C)no1 + hydrogen atom, [H]", "enthalpy_of_homolysis_kcal_per_mol": 122.2}
{"bond": "C-N", "radicals_formed": "CC([NH])=O + CC(C)c1c[c]on1", "enthalpy_of_homolysis_kcal_per_mol": 117.3}
{"bond": "C-C", "radicals_formed": "CC(=O)Nc1c[c]no1 + isopropyl radical, C[CH]C", "enthalpy_of_homolysis_kcal_per_mol": 107.4}
{"bond": "C-H", "radicals_formed": "[CH2]C(C)c1cc(NC(C)=O)on1 + hydrogen atom, [H]", "enthalpy_of_homolysis_kcal_per_mol": 102.2}
{"bond": "C-H", "radicals_formed": "[CH2]C(=O)Nc1cc(C(C)C)no1 + hydrogen atom, [H]", "enthalpy_of_homolysis_kcal_per_mol": 97.8}
{"bond": "N-H", "radicals_formed": "CC(=O)[N]c1cc(C(C)C)no1 + hydrogen atom, [H]", "enthalpy_of_homolysis_kcal_per_mol": 93.9}
{"bond": "C-C", "radicals_formed": "methyl radical, [CH3] + CC(C)c1cc(N[C]=O)on1", "enthalpy_of_homolysis_kcal_per_mol": 90.1}
{"bond": "C-H", "radicals_formed": "C[C](C)c1cc(NC(C)=O)on1 + hydrogen atom, [H]", "enthalpy_of_homolysis_kcal_per_mol": 88.0}
{"bond": "C-C", "radicals_formed": "C[CH]c1cc(NC(C)=O)on1 + methyl radical, [CH3]", "enthalpy_of_homolysis_kcal_per_mol": 79.8}
{"bond": "C-N", "radicals_formed": "acetyl radical, C[C]=O + CC(C)c1cc([NH])on1", "enthalpy_of_homolysis_kcal_per_mol": 78.6}

**CC(=O)c1ccc(C2CC2)s1**

{"bond": "C-C", "radicals_formed": "CC(=O)c1cc[c]s1 + [CH]1CC1", "enthalpy_of_homolysis_kcal_per_mol": 117.3}
{"bond": "C-H", "radicals_formed": "CC(=O)c1c[c]c(C2CC2)s1 + hydrogen atom, [H]", "enthalpy_of_homolysis_kcal_per_mol": 115.2}
{"bond": "C-H", "radicals_formed": "CC(=O)c1[c]cc(C2CC2)s1 + hydrogen atom, [H]", "enthalpy_of_homolysis_kcal_per_mol": 114.9}
{"bond": "C-H", "radicals_formed": "CC(=O)c1ccc(C2[CH]C2)s1 + hydrogen atom, [H]", "enthalpy_of_homolysis_kcal_per_mol": 108.3}
{"bond": "C-C", "radicals_formed": "acetyl radical, C[C]=O + [c]1ccc(C2CC2)s1", "enthalpy_of_homolysis_kcal_per_mol": 104.3}
{"bond": "C-H", "radicals_formed": "[CH2]C(=O)c1ccc(C2CC2)s1 + hydrogen atom, [H]", "enthalpy_of_homolysis_kcal_per_mol": 96.7}
{"bond": "C-H", "radicals_formed": "CC(=O)c1ccc([C]2CC2)s1 + hydrogen atom, [H]", "enthalpy_of_homolysis_kcal_per_mol": 93.6}
{"bond": "C-C", "radicals_formed": "methyl radical, [CH3] + O=[C]c1ccc(C2CC2)s1", "enthalpy_of_homolysis_kcal_per_mol": 84.7}

**CCCCCN(C)C**

{"bond": "C-H", "radicals_formed": "[CH2]CCCCN(C)C + hydrogen atom, [H]", "enthalpy_of_homolysis_kcal_per_mol": 101.4}
{"bond": "C-H", "radicals_formed": "CC[CH]CCN(C)C + hydrogen atom, [H]", "enthalpy_of_homolysis_kcal_per_mol": 98.8}
{"bond": "C-H", "radicals_formed": "C[CH]CCCN(C)C + hydrogen atom, [H]", "enthalpy_of_homolysis_kcal_per_mol": 98.7}
{"bond": "C-H", "radicals_formed": "CCC[CH]CN(C)C + hydrogen atom, [H]", "enthalpy_of_homolysis_kcal_per_mol": 98.5}
{"bond": "C-H", "radicals_formed": "[CH2]N(C)CCCCC + hydrogen atom, [H]", "enthalpy_of_homolysis_kcal_per_mol": 92.6}
{"bond": "C-H", "radicals_formed": "CCCC[CH]N(C)C + hydrogen atom, [H]", "enthalpy_of_homolysis_kcal_per_mol": 92.1}
{"bond": "C-C", "radicals_formed": "methyl radical, [CH3] + [CH2]CCCN(C)C", "enthalpy_of_homolysis_kcal_per_mol": 89.3}
{"bond": "C-C", "radicals_formed": "[CH2]CC + [CH2]CN(C)C", "enthalpy_of_homolysis_kcal_per_mol": 88.5}
{"bond": "C-C", "radicals_formed": "ethyl radical, [CH2]C + [CH2]CCN(C)C", "enthalpy_of_homolysis_kcal_per_mol": 88.3}
{"bond": "C-C", "radicals_formed": "[CH2]CCC + [CH2]N(C)C", "enthalpy_of_homolysis_kcal_per_mol": 80.6}
{"bond": "C-N", "radicals_formed": "[CH2]CCCC + C[N]C", "enthalpy_of_homolysis_kcal_per_mol": 79.0}
{"bond": "C-N", "radicals_formed": "CCCCC[N]C + methyl radical, [CH3]", "enthalpy_of_homolysis_kcal_per_mol": 77.7}